Conformers, calculated (gas phase, atoms numbered as in the SMILES, hydrogens last, ±0.1 kcal/mol)

**CS(=O)(=O)[C@H](O)/C=C/c1ccc(F)cc1**

{"conformer": "1", "shape": "C1-S2-C5-O6 68°; S2-C5-O6-H20 50°; S2-C5-C7-C8 119°; C7-C8-C9-C10 10°", "relative_energy_kcal_per_mol": 0.00}
{"conformer": "2", "shape": "C1-S2-C5-O6 73°; S2-C5-O6-H20 47°; S2-C5-C7-C8 -83°; C7-C8-C9-C10 -172°; hydrogen bond O6-H···O4 2.28 Å", "relative_energy_kcal_per_mol": 1.06}
{"conformer": "3", "shape": "C1-S2-C5-O6 73°; S2-C5-O6-H20 48°; S2-C5-C7-C8 -76°; C7-C8-C9-C10 17°; hydrogen bond O6-H···O3 2.29 Å", "relative_energy_kcal_per_mol": 1.10}
{"conformer": "4", "shape": "C1-S2-C5-O6 -65°; S2-C5-O6-H20 -55°; S2-C5-C7-C8 126°; C7-C8-C9-C10 15°", "relative_energy_kcal_per_mol": 1.21}
{"conformer": "5", "shape": "C1-S2-C5-O6 -60°; S2-C5-O6-H20 -59°; S2-C5-C7-C8 -115°; C7-C8-C9-C10 165°", "relative_energy_kcal_per_mol": 2.17}

**CS(=O)(=O)[C@H](O)/C=C\c1ccc(F)cc1**

{"conformer": "1", "shape": "C1-S2-C5-O6 70°; S2-C5-O6-H20 49°; S2-C5-C7-C8 -107°; C7-C8-C9-C10 -139°; hydrogen bond O6-H···O3 2.27 Å", "relative_energy_kcal_per_mol": 0.00}
{"conformer": "2", "shape": "C1-S2-C5-O6 -60°; S2-C5-O6-H20 -60°; S2-C5-C7-C8 -113°; C7-C8-C9-C10 -135°", "relative_energy_kcal_per_mol": 0.64}
{"conformer": "3", "shape": "C1-S2-C5-O6 -56°; S2-C5-O6-H20 -81°; S2-C5-C7-C8 108°; C7-C8-C9-C10 -59°", "relative_energy_kcal_per_mol": 2.12}
{"conformer": "4", "shape": "C1-S2-C5-O6 70°; S2-C5-O6-H20 48°; S2-C5-C7-C8 -95°; C7-C8-C9-C10 119°; hydrogen bond O6-H···O3 2.29 Å", "relative_energy_kcal_per_mol": 2.34}

**CS(=O)(=O)[C@H](O)/C=C/c1ccco1**

{"conformer": "1", "shape": "C1-S2-C5-O6 69°; S2-C5-O6-H18 49°; S2-C5-C7-C8 121°; C7-C8-C9-C10 -178°", "relative_energy_kcal_per_mol": 0.00}
{"conformer": "2", "shape": "C1-S2-C5-O6 72°; S2-C5-O6-H18 48°; S2-C5-C7-C8 -77°; C7-C8-C9-C10 -180°; hydrogen bond O6-H···O3 2.29 Å", "relative_energy_kcal_per_mol": 1.08}
{"conformer": "3", "shape": "C1-S2-C5-O6 -65°; S2-C5-O6-H18 -54°; S2-C5-C7-C8 128°; C7-C8-C9-C10 -178°", "relative_energy_kcal_per_mol": 1.61}
{"conformer": "4", "shape": "C1-S2-C5-O6 -60°; S2-C5-O6-H18 -60°; S2-C5-C7-C8 -114°; C7-C8-C9-C10 179°", "relative_energy_kcal_per_mol": 2.50}
{"conformer": "5", "shape": "C1-S2-C5-O6 -65°; S2-C5-O6-H18 -55°; S2-C5-C7-C8 127°; C7-C8-C9-C10 10°", "relative_energy_kcal_per_mol": 2.77}